Conformers, computed (gas phase, atoms numbered as in the SMILES, hydrogens last, from a machine-learned potential, ±0.4 kJ/mol)

NCOc1ncc(C(=O)O[C@@H](Cl)C(=O)N(c2nnno2)C(F)F)s1:

| conformer | shape | relative energy (kJ/mol) |
| --- | --- | --- |
| 1 | H25-N1-C2-O3 66°; N1-C2-O3-C4 -71°; C2-O3-C4-N5 2°; C6-C7-C8-O9 -179°; C7-C8-O10-C11 -179° | 0.0 |
| 2 | H25-N1-C2-O3 -66°; N1-C2-O3-C4 71°; C2-O3-C4-N5 -1°; C6-C7-C8-O9 -2°; C7-C8-O10-C11 178° | 0.4 |
| 3 | H25-N1-C2-O3 62°; N1-C2-O3-C4 180°; C2-O3-C4-N5 0°; C6-C7-C8-O9 179°; C7-C8-O10-C11 179° | 5.9 |
| 4 | H25-N1-C2-O3 -60°; N1-C2-O3-C4 -71°; C2-O3-C4-N5 2°; C6-C7-C8-O9 1°; C7-C8-O10-C11 179° | 12.5 |
| 5 | H25-N1-C2-O3 -127°; N1-C2-O3-C4 -69°; C2-O3-C4-N5 -4°; C6-C7-C8-O9 178°; C7-C8-O10-C11 179° | 13.1 |

CC(=O)O[C@@H](Cc1ccccc1)B(O)O:

| conformer | shape | relative energy (kJ/mol) |
| --- | --- | --- |
| 1 | C1-C2-O4-C5 -171°; C2-O4-C5-C6 158°; O4-C5-C6-C7 -62°; C5-C6-C7-C8 -85°; O4-C5-B13-O14 -122°; hydrogen bond O15-H···O3 1.89 Å | 0.0 |
| 2 | C1-C2-O4-C5 -175°; C2-O4-C5-C6 155°; O4-C5-C6-C7 -178°; C5-C6-C7-C8 57°; O4-C5-B13-O14 54°; hydrogen bond O14-H···O3 1.92 Å | 14.1 |
| 3 | C1-C2-O4-C5 -178°; C2-O4-C5-C6 177°; O4-C5-C6-C7 67°; C5-C6-C7-C8 -83°; O4-C5-B13-O14 145° | 17.8 |
| 4 | C1-C2-O4-C5 179°; C2-O4-C5-C6 -170°; O4-C5-C6-C7 -61°; C5-C6-C7-C8 -80°; O4-C5-B13-O14 -45° | 19.2 |
| 5 | C1-C2-O4-C5 176°; C2-O4-C5-C6 174°; O4-C5-C6-C7 72°; C5-C6-C7-C8 -78°; O4-C5-B13-O14 166° | 21.2 |

S[C@@H]1CC[C@@H](C2CC2)C1:

| conformer | shape | relative energy (kJ/mol) |
| --- | --- | --- |
| 1 | H10-S1-C2-C3 -57°; C4-C5-C6-C7 -158° | 0.0 |
| 2 | H10-S1-C2-C3 60°; C4-C5-C6-C7 -85° | 0.5 |
| 3 | H10-S1-C2-C3 60°; C4-C5-C6-C7 -87° | 1.4 |
| 4 | H10-S1-C2-C3 -64°; C4-C5-C6-C7 88° | 2.9 |
| 5 | H10-S1-C2-C3 173°; C4-C5-C6-C7 37° | 3.3 |

Cc1ccc(C/C(O)=C/S)cc1:

| conformer | shape | relative energy (kJ/mol) |
| --- | --- | --- |
| 1 | C4-C5-C6-C7 90°; C5-C6-C7-O8 179°; C6-C7-O8-H20 179°; C7-C9-S10-H22 -99° | 0.0 |
| 2 | C4-C5-C6-C7 93°; C5-C6-C7-O8 67°; C6-C7-O8-H20 -179°; C7-C9-S10-H22 -97° | 2.4 |
| 3 | C4-C5-C6-C7 100°; C5-C6-C7-O8 69°; C6-C7-O8-H20 -179°; C7-C9-S10-H22 -98° | 2.5 |
| 4 | C4-C5-C6-C7 94°; C5-C6-C7-O8 68°; C6-C7-O8-H20 -178°; C7-C9-S10-H22 99° | 2.5 |
| 5 | C4-C5-C6-C7 -117°; C5-C6-C7-O8 54°; C6-C7-O8-H20 -22°; C7-C9-S10-H22 0° | 12.0 |